**Electron affinities of radicals, computed (isolated molecules, 298.15 K, from a machine-learned potential, ±0.5 kcal/mol)**

radical: anion; electron affinity (kcal/mol)
- O=C(O)[CH]CC(=O)C(=O)O: O=C(O)[CH-]CC(=O)C(=O)O; 54.9
- O=C(O)[CH][SiH3]: O=C(O)[CH-][SiH3]; 55.7
- O=C(S)[CH]C1CO1: O=C(S)[CH-]C1CO1; 55.9
- O=C(S)[CH]Br: O=C(S)[CH-]Br; 57.7
- O=C(O)[CH]B(O)O: O=C(O)[CH-]B(O)O; 58.8
- O=C(S)[CH]C(F)F: O=C(S)[CH-]C(F)F; 68.2
- O=C([S])CC1CO1: O=C([S-])CC1CO1; 71.2
- O=C([S])CBr: O=C([S-])CBr; 75.2
- O=C(O)[CH]C(=O)C1CCC1: O=C(O)[CH-]C(=O)C1CCC1; 76.0
- O=C([S])CC(F)F: O=C([S-])CC(F)F; 76.1
- [O]B(O)CC(=O)O: O=C(O)CB([O-])O; 77.1
- O=C(O)[CH]C(=O)Oc1ccccc1: O=C(O)[CH-]C(=O)Oc1ccccc1; 77.6
- O=C(O)CC(=O)[CH]c1ccc(C(F)(F)F)cc1: O=C(O)CC(=O)[CH-]c1ccc(C(F)(F)F)cc1; 78.2
- O=C(O)[CH]C(=O)c1cccs1: O=C(O)[CH-]C(=O)c1cccs1; 78.8
- O=C(O)[CH]C(=O)CF: O=C(O)[CH-]C(=O)CF; 80.9
- O=C(O)[CH]C(=O)Cc1ccc(C(F)(F)F)cc1: O=C(O)[CH-]C(=O)Cc1ccc(C(F)(F)F)cc1; 82.9
- [O]C(=O)C[SiH3]: O=C([O-])C[SiH3]; 83.3
- O=C(O)[CH]C(=O)F: O=C(O)[CH-]C(=O)F; 83.7
- O=C(O)C[CH]C(=O)C(=O)O: O=C(O)C[CH-]C(=O)C(=O)O; 84.8
- [O]C(=O)CC(=O)C1CCC1: O=C([O-])CC(=O)C1CCC1; 88.5
- [O]C(=O)CB(O)O: O=C([O-])CB(O)O; 90.2
- [O]C(=O)CC(=O)c1cccs1: O=C([O-])CC(=O)c1cccs1; 90.5
- [O]C(=O)CC(=O)Oc1ccccc1: O=C([O-])CC(=O)Oc1ccccc1; 92.7
- [O]C(=O)CC(=O)CF: O=C([O-])CC(=O)CF; 92.8
- [O]C(=O)CC(=O)F: O=C([O-])CC(=O)F; 95.2
- [O]C(=O)CC(=O)Cc1ccc(C(F)(F)F)cc1: O=C([O-])CC(=O)Cc1ccc(C(F)(F)F)cc1; 96.3
- [O]C(=O)CCC(=O)C(=O)O: O=C([O-])CCC(=O)C(=O)O; 103.3